**Conformers (calculated, isolated molecules, atoms numbered as in the SMILES, hydrogens last, from a machine-learned potential, ±0.1 kcal/mol)**

**FC(F)(F)C/C=C\c1cccc(S)c1**

conformer	shape	ΔE (kcal/mol)
1	F1-C2-C5-C6 -178°; C2-C5-C6-C7 -117°; C6-C7-C8-C9 -133°; C11-C12-S13-H22 -177°	0.00
2	F1-C2-C5-C6 58°; C2-C5-C6-C7 117°; C6-C7-C8-C9 -47°; C11-C12-S13-H22 -4°	0.26
3	F1-C2-C5-C6 -178°; C2-C5-C6-C7 -117°; C6-C7-C8-C9 -134°; C11-C12-S13-H22 0°	0.28
4	F1-C2-C5-C6 -62°; C2-C5-C6-C7 117°; C6-C7-C8-C9 -47°; C11-C12-S13-H22 177°	0.29

**CS[C@H]1CC[C@H]2CC[C@H](C)[C@]2(NC(C)=O)CN1**

conformer	shape	ΔE (kcal/mol)
1	C1-S2-C3-C4 72°; C9-C11-N12-C13 -72°; C11-N12-C13-C14 -173°	0.00
2	C1-S2-C3-C4 178°; C9-C11-N12-C13 -60°; C11-N12-C13-C14 179°	0.35
3	C1-S2-C3-C4 178°; C9-C11-N12-C13 -65°; C11-N12-C13-C14 177°	0.69
4	C1-S2-C3-C4 -56°; C9-C11-N12-C13 -66°; C11-N12-C13-C14 -167°	1.90
5	C1-S2-C3-C4 -56°; C9-C11-N12-C13 -72°; C11-N12-C13-C14 -167°	2.38